Tautomeric equilibria, computed (gas phase, 298.15 K, ±2 kJ/mol)

tautomer A: tautomer B | ΔH (A to B) (kJ/mol) | ΔG (A to B) (kJ/mol) | B at equilibrium (%)
CC(O)=CCCCS(C)(=O)=O: CC(=O)CCCCS(C)(=O)=O | -39.8 | -40.5 | >99
C=C(O)CCCCS(C)(=O)=O: CC(=O)CCCCS(C)(=O)=O | -55.4 | -51.9 | >99
C=C(O)CC(C)(OC)OC: COC(C)(CC(C)=O)OC | -36.5 | -40.3 | >99
COC(C)(C=C(C)O)OC: COC(C)(CC(C)=O)OC | -25.4 | -26.4 | >99